Calculated reaction enthalpies from bond strengths (isolated molecules, 298.15 K, bond dissociation enthalpies in kcal/mol, ±0.5 kcal/mol):

C=C=CCNC(C)=O + N (ammonia) → CN (methylamine) + C=C=CCNC=O: ΔH 17.2 kcal/mol
  broken: C-C in C=C=CCNC(C)=O 88.4, N-H in N (ammonia) 107.2
  formed: C-N in CN (methylamine) 84.2, C-H in C=C=CCNC=O 94.2